Vibrations, computed (gas phase, harmonic)

**O[C@@H]([SiH3])Cc1ccc(Cl)cc1, C8H11ClOSi**

Vibrational wavenumbers, cm⁻¹: 46, 52, 56, 133, 153, 172, 248, 277, 324, 345, 370, 408, 418, 435, 518, 612, 626, 643, 673, 722, 778, 823, 845, 868, 884, 935, 960, 961, 966, 984, 1019, 1036, 1082, 1120, 1121, 1172, 1197, 1222, 1233, 1290, 1312, 1336, 1365, 1395, 1438, 1482, 1530, 1620, 1646, 2244, 2259, 2274, 2977, 3039, 3091, 3175, 3181, 3212, 3213, 3780
Zero-point energy: 4.544 eV
Entropy at 298.15 K (vibrations below 60 cm^-1 counted as 60): 454.0 J/(mol K)
Rotational constants (GHz): 2.893, 0.306, 0.296

**C#CCOCc1ccc(C(F)(F)F)cc1, C11H9F3O**

Vibrational wavenumbers, cm⁻¹: 9, 16, 32, 58, 123, 128, 185, 228, 250, 306, 319, 357, 376, 405, 416, 472, 517, 580, 584, 602, 641, 643, 651, 683, 742, 770, 830, 859, 861, 919, 961, 977, 996, 1004, 1038, 1067, 1090, 1127, 1140, 1177, 1202, 1206, 1237, 1279, 1316, 1337, 1346, 1359, 1388, 1406, 1451, 1494, 1502, 1559, 1632, 1669, 2172, 3025, 3034, 3103, 3117, 3182, 3190, 3210, 3213, 3460
Zero-point energy: 4.788 eV
Entropy at 298.15 K (vibrations below 60 cm^-1 counted as 60): 491.6 J/(mol K)
Rotational constants (GHz): 1.429, 0.261, 0.248

**CS(=O)(=O)[C@@H]1C[C@@H](S)C[C@@H]2C[C@@H](O)[C@H](S[C@@H]3CCCN3)C[C@@H]21, C15H27NO3S3**

Vibrational wavenumbers, cm⁻¹: 30, 37, 49, 53, 70, 92, 104, 104, 134, 145, 161, 184, 192, 193, 220, 234, 253, 262, 278, 301, 314, 317, 333, 356, 376, 388, 410, 432, 457, 475, 515, 522, 535, 544, 602, 611, 619, 656, 671, 747, 762, 768, 798, 807, 825, 861, 869, 893, 909, 916, 918, 925, 946, 955, 968, 972, 973, 980, 995, 1003, 1014, 1028, 1061, 1068, 1082, 1096, 1099, 1122, 1133, 1136, 1151, 1154, 1177, 1183, 1192, 1207, 1214, 1233, 1237, 1249, 1256, 1269, 1296, 1299, 1302, 1307, 1313, 1318, 1330, 1332, 1337, 1343, 1347, 1353, 1358, 1365, 1376, 1377, 1378, 1390, 1399, 1410, 1419, 1427, 1461, 1463, 1479, 1488, 1490, 1492, 1503, 1504, 1509, 1528, 2712, 2980, 2984, 2988, 3008, 3031, 3034, 3036, 3042, 3048, 3054, 3057, 3064, 3069, 3077, 3085, 3090, 3091, 3105, 3108, 3109, 3126, 3146, 3168, 3179, 3406, 3535
Zero-point energy: 11.431 eV
Entropy at 298.15 K (vibrations below 60 cm^-1 counted as 60): 652.8 J/(mol K)
Rotational constants (GHz): 0.395, 0.123, 0.103